## Tautomeric equilibria (calculated, isolated molecules, 298.15 K, ±0.6 kcal/mol)

| tautomer A | tautomer B | ΔH (A to B) (kcal/mol) | ΔG (A to B) (kcal/mol) |
| --- | --- | --- | --- |
| CS(=O)(=O)C1=C(C(=N)O)CC(=N)O1 | CS(=O)(=O)c1oc(N)cc1C(N)=O | -21.7 | -21.8 |
| CS(=O)(=O)C1=C(C(N)=O)CC(=N)O1 | CS(=O)(=O)c1oc(N)cc1C(N)=O | -7.4 | -7.3 |
| CS(=O)(=O)c1oc(N)cc1C(=N)O | CS(=O)(=O)c1oc(N)cc1C(N)=O | -11.8 | -12.1 |